# Calculated electron affinities of radicals (gas phase, 298.15 K, ±2 kJ/mol)

radical,anion,electron affinity (kJ/mol)
[NH]Cc1ccc2c(CN)c[nH]c2c1,[NH-]Cc1ccc2c(CN)c[nH]c2c1,102.9
[NH]Cc1c[nH]c2cc(CN)ccc12,[NH-]Cc1c[nH]c2cc(CN)ccc12,91.7
NCC1=C[N]c2cc(CN)ccc21,NCc1ccc2c(CN)c[n-]c2c1,249.3
[NH]Cc1ccc2c(CO)c[nH]c2c1,[NH-]Cc1ccc2c(CO)c[nH]c2c1,106.6
NCc1ccc2c(C[O])c[nH]c2c1,NCc1ccc2c(C[O-])c[nH]c2c1,201.0
NCc1ccc2c(c1)[N]C=C2CO,NCc1ccc2c(CO)c[n-]c2c1,263.8
[NH]Cc1ccc2c(F)c[nH]c2c1,[NH-]Cc1ccc2c(F)c[nH]c2c1,104.4
NCc1ccc2c(c1)[N]C=C2F,NCc1ccc2c(F)c[n-]c2c1,243.8